Computed conformers (isolated molecules, atoms numbered as in the SMILES, hydrogens last, machine-learned potential, ±0.1 kcal/mol)

**C#C[C@@H]1COC(=O)[C@@H]1N**

conformer  shape               relative energy (kcal/mol)
1          C6-C8-N9-H15 52°    0.00
2          C6-C8-N9-H15 65°    0.37
3          C6-C8-N9-H15 142°   2.06
4          C6-C8-N9-H15 -62°   2.66
5          C6-C8-N9-H15 -174°  3.14

16
C#C[C@@H]1COC(=O)[C@@H]1N conformer 1, 0.00 kcal/mol
C -1.8188 0.8905 -1.7162
C -1.3169 0.5867 -0.6638
C -0.6695 0.2165 0.5931
C 0.2379 1.3399 1.1090
O 1.4893 1.1756 0.4225
C 1.5978 -0.0941 -0.0376
O 2.5366 -0.4851 -0.6644
C 0.3662 -0.8941 0.3847
N -0.0401 -1.9596 -0.4922
H -2.2711 1.1634 -2.6376
H -1.4215 -0.0610 1.3289
H -0.1353 2.3329 0.8836
H 0.4095 1.2391 2.1808
H 0.6042 -1.3147 1.3666
H 0.7529 -2.5629 -0.6717
H -0.3211 -1.5732 -1.3857

16
C#C[C@@H]1COC(=O)[C@@H]1N conformer 2, 0.37 kcal/mol
C -1.3961 -2.5216 -0.1643
C -0.8855 -1.5132 0.2535
C -0.2622 -0.2903 0.7354
C -1.1240 0.9635 0.5570
O -0.1908 2.0511 0.6131
C 1.0446 1.6231 0.2648
O 1.9853 2.3536 0.1680
C 1.0131 0.1225 -0.0031
N 0.8444 -0.0305 -1.4405
H -1.8537 -3.4088 -0.5259
H -0.0207 -0.3997 1.7942
H -1.8484 1.1047 1.3522
H -1.6153 0.9644 -0.4134
H 1.9059 -0.3483 0.4118
H 1.6520 0.3387 -1.9242
H 0.7515 -1.0092 -1.6786

16
C#C[C@@H]1COC(=O)[C@@H]1N conformer 3, 2.06 kcal/mol
C -0.4266 -2.3142 1.3924
C -0.0444 -1.2048 1.1218
C 0.3739 0.1583 0.8120
C -0.7590 1.1631 1.0561
O -1.5604 1.1337 -0.1383
C -0.8308 0.6525 -1.1652
O -1.2672 0.4817 -2.2647
C 0.5895 0.3808 -0.6965
N 1.1928 -0.6870 -1.4462
H -0.7534 -3.2977 1.6215
H 1.2577 0.4178 1.3925
H -1.4003 0.8967 1.8886
H -0.3696 2.1726 1.1900
H 1.1148 1.3398 -0.8009
H 2.1686 -0.5131 -1.6294
H 0.7144 -0.7801 -2.3338

16
C#C[C@@H]1COC(=O)[C@@H]1N conformer 4, 2.66 kcal/mol
C -0.4379 -1.1891 2.6503
C -0.1128 -0.4551 1.7523
C 0.2319 0.4546 0.6714
C -0.9909 1.1517 0.0594
O -0.5751 1.5618 -1.2484
C 0.4978 0.8323 -1.6527
O 0.9926 0.9601 -2.7330
C 0.8858 -0.1695 -0.5651
N 0.3857 -1.5036 -0.8583
H -0.7094 -1.8454 3.4394
H 0.9062 1.2256 1.0479
H -1.2976 2.0348 0.6104
H -1.8362 0.4691 -0.0298
H 1.9685 -0.2151 -0.4845
H -0.6264 -1.5176 -0.8902
H 0.7179 -1.7946 -1.7692

**C#C[C@@H]1COC(=O)[C@H]1N**

conformer  shape               relative energy (kcal/mol)
1          C6-C8-N9-H15 -157°  0.00
2          C6-C8-N9-H15 53°    0.95
3          C6-C8-N9-H15 -172°  2.00
4          C6-C8-N9-H15 50°    2.36
5          C6-C8-N9-H15 -64°   2.98

16
C#C[C@@H]1COC(=O)[C@H]1N conformer 1, 0.00 kcal/mol
C 1.7862 2.1530 1.0268
C 1.1335 1.1556 0.8499
C 0.3506 -0.0470 0.6115
C 1.1727 -1.2158 0.0608
O 0.2167 -2.0666 -0.5928
C -0.8949 -1.3627 -0.9002
O -1.8516 -1.8424 -1.4317
C -0.7220 0.0837 -0.4699
N -1.9783 0.6298 -0.0206
H 2.3589 3.0306 1.1961
H -0.1509 -0.3525 1.5313
H 1.9059 -0.8760 -0.6700
H 1.6650 -1.7990 0.8317
H -0.2821 0.6061 -1.3311
H -1.9851 1.6368 -0.0906
H -2.7244 0.2665 -0.6010

16
C#C[C@@H]1COC(=O)[C@H]1N conformer 2, 0.95 kcal/mol
C -0.3166 -2.6434 1.4114
C 0.0191 -1.5696 0.9809
C 0.3940 -0.2542 0.4881
C -0.0707 0.8871 1.3962
O -0.1031 2.0512 0.5549
C -0.2071 1.6778 -0.7432
O -0.2452 2.4606 -1.6452
C -0.2403 0.1525 -0.8413
N 0.3941 -0.4179 -2.0025
H -0.6015 -3.5988 1.7760
H 1.4804 -0.1998 0.3766
H 0.6057 1.0893 2.2201
H -1.0722 0.6947 1.7805
H -1.2924 -0.1449 -0.8331
H 1.3436 -0.0742 -2.0822
H -0.0879 -0.1103 -2.8373

16
C#C[C@@H]1COC(=O)[C@H]1N conformer 3, 2.00 kcal/mol
C 2.6853 1.2363 0.2883
C 1.6368 0.6794 0.4938
C 0.3607 0.0017 0.7085
C 0.4179 -1.4727 0.2839
O 0.1095 -1.4797 -1.1170
C -0.5873 -0.3718 -1.4475
O -1.0465 -0.1852 -2.5352
C -0.7241 0.5378 -0.2308
N -2.0466 0.2811 0.3294
H 3.6117 1.7254 0.1158
H 0.0582 0.0931 1.7508
H 1.4000 -1.9153 0.4087
H -0.3371 -2.0553 0.8076
H -0.5415 1.5705 -0.5294
H -2.2479 0.9482 1.0625
H -2.7489 0.4066 -0.3891

16
C#C[C@@H]1COC(=O)[C@H]1N conformer 4, 2.36 kcal/mol
C 2.2287 1.8993 -0.1285
C 1.3070 1.1522 -0.3407
C 0.1918 0.2457 -0.5552
C -1.1502 0.9397 -0.7817
O -2.1308 -0.0636 -0.4779
C -1.5939 -1.0155 0.3301
O -2.1951 -1.9873 0.6686
C -0.1580 -0.6296 0.6619
N 0.6516 -1.7692 0.9854
H 3.0386 2.5623 0.0500
H 0.4040 -0.4114 -1.4027
H -1.2718 1.7842 -0.1028
H -1.3106 1.2649 -1.8043
H -0.2058 0.0300 1.5350
H 0.5715 -2.4943 0.2862
H 1.6230 -1.5075 1.0765

**C#C[C@@H]1COC(=O)[C@@H]1S(C)(=O)=O**

conformer  shape              relative energy (kcal/mol)
1          C6-C8-S9-C10 55°   0.00
2          C6-C8-S9-C10 -39°  1.55
3          C6-C8-S9-C10 68°   2.34
4          C6-C8-S9-C10 166°  2.59
5          C6-C8-S9-C10 -65°  4.71

**C#C[C@@H]1COC(=O)[C@@H]1c1ccc(C(F)(F)F)cc1**

conformer  shape                                     relative energy (kcal/mol)
1          C6-C8-C9-C10 157°; C11-C12-C13-F14 -159°  0.00
2          C6-C8-C9-C10 153°; C11-C12-C13-F14 91°    0.34

**C#CC[C@@H]1C(=O)OC[C@@H]1C(C)=O**

conformer  shape                                  relative energy (kcal/mol)
1          C2-C3-C4-C5 174°; C8-C9-C10-C11 102°   0.00
2          C2-C3-C4-C5 -167°; C8-C9-C10-C11 151°  0.49
3          C2-C3-C4-C5 68°; C8-C9-C10-C11 23°     1.24
4          C2-C3-C4-C5 -172°; C8-C9-C10-C11 -49°  1.54
5          C2-C3-C4-C5 57°; C8-C9-C10-C11 173°    1.98

**C#CC[C@@H]1C(=O)OC[C@H]1C(C)=O**

conformer  shape                                   relative energy (kcal/mol)
1          C2-C3-C4-C5 180°; C8-C9-C10-C11 -116°   0.00
2          C2-C3-C4-C5 68°; C8-C9-C10-C11 -64°     0.36
3          C2-C3-C4-C5 71°; C8-C9-C10-C11 -137°    0.50
4          C2-C3-C4-C5 -179°; C8-C9-C10-C11 -167°  1.50
5          C2-C3-C4-C5 66°; C8-C9-C10-C11 -76°     1.91